Calculated electron affinities of radicals (gas phase, 298.15 K, ±0.02 eV):

radical,anion,electron affinity (eV)
[NH]C(=O)C1CCCC(C=O)C1,[NH-]C(=O)C1CCCC(C=O)C1,3.160
NC(=O)[C]1CCCC(C=O)C1,NC(=O)[C-]1CCCC(C=O)C1,1.600
NC(=O)C1CCC[C](C=O)C1,NC(=O)C1CCC[C-](C=O)C1,2.166
[NH]C(=O)C1CCCC(CO)C1,[NH-]C(=O)C1CCCC(CO)C1,3.002
NC(=O)[C]1CCCC(CO)C1,NC(=O)[C-]1CCCC(CO)C1,1.462
NC(=O)C1CCCC(C[O])C1,NC(=O)C1CCCC(C[O-])C1,2.331
[NH]C(=O)C1CCCC(F)C1,[NH-]C(=O)C1CCCC(F)C1,3.022
NC(=O)[C]1CCCC(F)C1,NC(=O)[C-]1CCCC(F)C1,1.456
[NH]C(=O)C1CCCC(N)C1,[NH-]C(=O)C1CCCC(N)C1,2.939
NC(=O)[C]1CCCC(N)C1,NC(=O)[C-]1CCCC(N)C1,1.445
[NH]C1CCCC(C(N)=O)C1,[NH-]C1CCCC(C(N)=O)C1,1.140
[NH]C(=O)C1CCCC(O)C1,[NH-]C(=O)C1CCCC(O)C1,3.185
NC(=O)[C]1CCCC(O)C1,NC(=O)[C-]1CCCC(O)C1,1.583
[NH]C(=O)C1CCCC(OO)C1,[NH-]C(=O)C1CCCC(OO)C1,3.297
NC(=O)[C]1CCCC(OO)C1,NC(=O)[C-]1CCCC(OO)C1,1.742
NC(=O)C1CCCC(O[O])C1,NC(=O)C1CCCC(O[O-])C1,1.773